Computed geometry (isolated molecules, Å, at the energy minimum):

37
C12H17N3O3S2
H 0.142 -3.158 0.922
H -0.867 -0.976 -1.236
C -2.146 -0.073 2.178
O -0.792 -5.055 -0.231
C 0.544 0.421 -0.319
H -0.583 1.717 -1.560
H 0.093 2.878 1.169
H -2.121 0.936 2.551
C -1.098 -0.777 1.644
C -2.927 -1.995 1.689
H 0.775 -1.609 -1.001
N -1.619 -4.011 0.180
O 0.729 0.868 2.286
H 1.769 4.224 -0.053
H 2.666 0.045 -0.236
H -1.403 -5.642 -0.683
S 2.118 0.704 -2.471
C 1.426 3.278 -0.471
C -0.432 1.594 -0.485
C 0.051 2.926 0.082
H -0.673 3.697 -0.185
H -3.556 -2.859 1.567
S 0.530 -0.218 1.375
C 2.002 0.808 -0.643
O 1.397 -1.364 1.420
H 2.557 2.120 0.943
H -0.168 0.333 -3.143
C -0.930 -3.128 0.782
H -1.402 1.314 -0.069
C 0.601 -0.278 -2.676
H 3.410 2.418 -0.563
H 1.365 3.403 -1.554
N -3.278 -0.841 2.203
N -1.612 -2.027 1.322
C 0.196 -0.727 -1.275
H 0.805 -1.130 -3.319
C 2.432 2.184 -0.139
SMILES: O=S(=O)(c1cncn1/C=N/O)[C@@]12CCCC[C@@H]1SCC2

37
C12H17N3O3S2
C 0.652 -2.623 -0.130
H 2.025 -0.856 -1.444
O -1.342 4.579 0.005
H 1.694 -2.886 -0.335
C 0.160 -0.770 -2.427
H -0.526 -2.571 -3.404
N -0.746 2.299 3.276
C 1.691 -0.592 1.082
C 0.158 -2.293 -2.601
H -1.240 3.996 2.095
H -0.106 -4.111 -1.475
H 0.574 -0.295 -3.317
O -1.234 -1.667 1.799
H 3.085 1.055 0.755
H 2.586 -1.195 0.925
H -2.069 1.528 -0.736
N -1.251 2.101 1.108
C -0.219 -3.038 -1.320
H -0.851 -0.397 -2.286
H 1.158 -2.609 -2.914
H 1.384 -0.733 2.117
C 1.034 -0.438 -1.232
S 1.290 1.309 -0.848
O -1.982 -0.600 -0.316
H -1.269 -2.861 -1.087
C -0.689 0.979 2.922
C 2.011 0.890 0.781
H 1.579 1.561 1.520
S -1.030 -0.707 0.754
C -1.082 2.940 2.182
H -0.450 0.201 3.626
H -1.453 5.322 -0.592
H 0.352 -3.143 0.778
C -1.730 2.387 -0.181
C 0.641 -1.102 0.090
C -0.985 0.822 1.596
N -1.823 3.515 -0.763
SMILES: O=S(=O)(c1cncn1/C=N\O)[C@@]12CCCC[C@H]1SCC2

25
C8H11N3O2S
N -1.625 -0.830 0.167
H -0.031 -2.151 0.629
O 2.460 -1.514 -0.129
S 1.705 -0.425 -0.676
H 0.540 -1.780 -2.060
H 1.357 -0.910 2.174
H 0.240 2.825 3.486
C -0.783 -0.024 -1.852
H 1.162 2.429 -0.504
C 1.030 1.979 0.471
H -0.893 -0.112 -2.929
H -1.084 -2.725 -0.670
H -2.663 0.638 -0.935
C 1.253 0.623 0.664
C 1.138 0.128 1.957
H -0.406 0.975 -1.643
N 0.781 0.910 2.972
H -2.376 -1.228 0.714
C 0.549 2.189 2.668
N 0.669 2.776 1.477
C -0.637 -1.831 -0.217
C -2.093 -0.273 -1.100
H -2.717 -0.979 -1.662
O 2.253 0.410 -1.706
C 0.172 -1.098 -1.293
SMILES: O=S(=O)(c1cncnc1)[C@@H]1CCNC1